## Calculated isomers (gas phase, 298.15 K)

### C19H31NO2S (±1 kcal/mol)

isomer,relative enthalpy (kcal/mol)
C1CC[C@H]2O[C@@H]3CS[C@H](C[C@]45CCC[C@H]4CNCO5)C[C@@H]3[C@H]2C1,0.0
CO[C@]1(COc2ccc(C(C)(C)C)cc2)SCNCCC[C@H]1C,24.3
C(=C/[C@H]1CCS[C@@H]2C[C@H]3OCNC[C@H]3[C@H]12)/[C@H]1CCCCCOC1,32.1
C=C[C@H]1C[C@H]2CO[C@H](CS[C@H]3C[C@H]4CCCC[C@@H]4CCO3)[C@@H]2N1,35.5

### C8H10O6 (±0.2 kcal/mol)

isomer,relative enthalpy (kcal/mol)
COC(=O)[C@H](O)/C=C/C(=O)CC(=O)O,0.0
COC(=O)[C@H](O)/C=C\C(=O)CC(=O)O,3.5

### C7H14OS (±0.4 kcal/mol)

isomer,relative enthalpy (kcal/mol)
CC(=O)SCC(C)(C)C,0.0
CCSC(=O)CC(C)C,2.5
CCC(=O)SCC(C)C,2.5
COC(=S)CC(C)(C)C,16.8